## Bond lengths and angles (calculated, isolated molecules, atoms numbered as in the SMILES, hydrogens last)

### O=C(Cl)CCC(=O)c1ccco1

bond: length (Å)
- O1=C2: 1.184
- C2-Cl3: 1.785
- C2-C4: 1.503
- C4-C5: 1.515
- C5-C6: 1.513
- C6=O7: 1.215
- C6-C8: 1.463
- C8:C9: 1.362
- C9:C10: 1.423
- C10:C11: 1.359
- C11:O12: 1.353
- O12:C8: 1.366

angle: value (degrees)
- O1-C2-Cl3: 120.7
- O1-C2-C4: 127.1
- Cl3-C2-C4: 112.1
- C2-C4-C5: 111.5
- C4-C5-C6: 111.1
- C5-C6-O7: 122.2
- C5-C6-C8: 117.3
- O7-C6-C8: 120.5
- C6-C8-C9: 131.7
- C6-C8-O12: 118.0
- C9-C8-O12: 110.3
- C8-C9-C10: 106.2
- C9-C10-C11: 106.1
- C10-C11-O12: 110.9

### O=C(F)CCC(=O)Br

bond: length (Å)
- O1=C2: 1.182
- C2-F3: 1.345
- C2-C4: 1.498
- C4-C5: 1.516
- C5-C6: 1.505
- C6=O7: 1.182
- C6-Br8: 1.953

angle: value (degrees)
- O1-C2-F3: 121.0
- O1-C2-C4: 128.2
- F3-C2-C4: 110.8
- C2-C4-C5: 111.5
- C4-C5-C6: 111.4
- C5-C6-O7: 126.9
- C5-C6-Br8: 112.1
- O7-C6-Br8: 121.0

### O=C(F)CCC(=O)CCO

bond: length (Å)
- O1=C2: 1.187
- C2-F3: 1.341
- C2-C4: 1.496
- C4-C5: 1.514
- C5-C6: 1.516
- C6=O7: 1.213
- C6-C8: 1.506
- C8-C9: 1.533
- C9-O10: 1.414

angle: value (degrees)
- O1-C2-F3: 119.9
- O1-C2-C4: 128.6
- F3-C2-C4: 111.4
- C2-C4-C5: 111.2
- C4-C5-C6: 111.6
- C5-C6-O7: 121.0
- C5-C6-C8: 117.2
- O7-C6-C8: 121.7
- C6-C8-C9: 109.5
- C8-C9-O10: 112.6

### O=C(F)CCC(=O)c1ccc(F)cc1

bond: length (Å)
- O1=C2: 1.182
- C2-F3: 1.348
- C2-C4: 1.497
- C4-C5: 1.514
- C5-C6: 1.517
- C6=O7: 1.215
- C6-C8: 1.488
- C8:C9: 1.395
- C9:C10: 1.389
- C10:C11: 1.383
- C11-F12: 1.339
- C11:C13: 1.386
- C13:C14: 1.385
- C14:C8: 1.397

angle: value (degrees)
- O1-C2-F3: 120.6
- O1-C2-C4: 128.5
- F3-C2-C4: 110.9
- C2-C4-C5: 111.5
- C4-C5-C6: 111.2
- C5-C6-O7: 120.3
- C5-C6-C8: 118.7
- O7-C6-C8: 121.0
- C6-C8-C9: 122.3
- C6-C8-C14: 118.3
- C9-C8-C14: 119.4
- C8-C9-C10: 120.6
- C9-C10-C11: 118.3
- C10-C11-F12: 118.7